A distorted molecule, calculated positions (nm), relaxed positions (nm), forces (kJ/mol/nm, ±9) and work on the way back, half of force times distance (kJ/mol). Atoms in the order of the SMILES, hydrogens last

O/N=C(/Cc1ccco1)C1CC1:

atom x y z x0 y0 z0 Fx Fy Fz work
O1 0.3326 0.0467 0.0738 0.3279 0.0532 0.0684 -3672 -136 262 7.5
N2 0.2348 -0.0022 -0.0346 0.2439 0.0192 -0.0394 2085 1223 -65 22.7
C3 0.1249 0.0598 -0.0233 0.1230 0.0566 -0.0193 -2312 256 2407 6.6
C4 0.0119 0.0335 -0.1310 0.0276 0.0220 -0.1301 12771 -11372 2814 166.9
C5 -0.0538 -0.0844 -0.0883 -0.0543 -0.0979 -0.0963 -660 -4918 444 31.6
C6 -0.0258 -0.2059 -0.0200 -0.0294 -0.2107 -0.0253 -137 -348 1352 -2.5
C7 -0.1509 -0.2872 -0.0208 -0.1495 -0.2889 -0.0306 796 9717 -4630 15.0
C8 -0.2515 -0.2214 -0.0941 -0.2376 -0.2174 -0.1042 8655 2454 1683 56.6
O9 -0.1643 -0.1044 -0.1532 -0.1816 -0.1001 -0.1451 -5309 -357 186 45.9
C10 0.0762 0.1240 0.1201 0.0761 0.1271 0.1014 -298 832 -8607 81.8
C11 -0.0680 0.1459 0.1289 -0.0708 0.1357 0.1337 -1083 -2059 -4618 0.9
C12 -0.0052 0.2647 0.0638 0.0006 0.2575 0.0852 4028 -2983 19759 233.8
H13 0.4133 0.0239 0.0363 0.4125 0.0192 0.0386 1944 -835 -1167 -0.2
H14 -0.0280 0.1028 -0.1631 -0.0401 0.1053 -0.1495 -7686 11704 -4284 32.0
H15 0.0740 0.0041 -0.2425 0.0853 0.0047 -0.2209 -1228 466 3008 25.7
H16 0.0671 -0.2433 0.0359 0.0630 -0.2346 0.0243 -1531 1090 -880 13.0
H17 -0.1666 -0.3716 0.0117 -0.1672 -0.3850 0.0142 -1011 -8137 3656 59.4
H18 -0.3258 -0.2355 -0.1573 -0.3390 -0.2343 -0.1353 -3375 -944 -2188 -2.4
H19 0.1566 0.1166 0.1829 0.1440 0.1226 0.1850 1122 504 2100 -3.4
H20 -0.1378 0.0845 0.0555 -0.1406 0.0878 0.0667 1501 977 1689 9.0
H21 -0.0879 0.1226 0.2242 -0.0976 0.1305 0.2381 -1798 711 3443 35.5
H22 -0.0235 0.2899 -0.0165 -0.0195 0.2912 -0.0154 -2579 3724 -13664 -10.3
H23 0.0092 0.3477 0.1515 0.0236 0.3360 0.1556 -222 -1572 -2701 2.1

Sum of the work: 827.2 kJ/mol. Energy above the relaxed shape: 842.3 kJ/mol